**Computed electron affinities of radicals (gas phase, 298.15 K, machine-learned potential, ±0.6 kcal/mol)**

radical: anion | electron affinity (kcal/mol)
- CC(=O)C1[CH]C(=O)N(C2CC2)CC1: CC(=O)C1[CH-]C(=O)N(C2CC2)CC1 | 42.1
- CC(=O)[C]1CCN(C2CC2)C(=O)C1: CC(=O)[C-]1CCN(C2CC2)C(=O)C1 | 43.1
- [CH2]C(=O)C1CCN(C2CC2)C(=O)C1: [CH2-]C(=O)C1CCN(C2CC2)C(=O)C1 | 50.5